**Calculated conformers (gas phase, atoms numbered as in the SMILES, hydrogens last, ±0.4 kJ/mol)**

**C#C[C@@H]1C[C@@H]2[C@@H](C1)[C@](N)(CC)[C@H]2B(O)O**

| conformer | shape | ΔE (kJ/mol) |
| --- | --- | --- |
| 1 | C6-C8-N9-H24 -166°; C6-C8-C10-C11 -163°; C8-C12-B13-O14 -142°; C12-B13-O14-H32 -178°; C12-B13-O15-H33 -6°; hydrogen bond O15-H···N9 1.97 Å | 0.00 |
| 2 | C6-C8-N9-H24 -70°; C6-C8-C10-C11 69°; C8-C12-B13-O14 -50°; C12-B13-O14-H32 180°; C12-B13-O15-H33 -3° | 8.49 |
| 3 | C6-C8-N9-H24 27°; C6-C8-C10-C11 -50°; C8-C12-B13-O14 -173°; C12-B13-O14-H32 1°; C12-B13-O15-H33 2°; hydrogen bond O15-H···N9 1.91 Å | 11.61 |
| 4 | C6-C8-N9-H24 170°; C6-C8-C10-C11 68°; C8-C12-B13-O14 -63°; C12-B13-O14-H32 -5°; C12-B13-O15-H33 -2° | 21.00 |
| 5 | C6-C8-N9-H24 158°; C6-C8-C10-C11 -172°; C8-C12-B13-O14 -38°; C12-B13-O14-H32 -180°; C12-B13-O15-H33 180° | 32.12 |

**CN(C)[C@@H](O)[C@@H](O)CC1CCC1**

| conformer | shape | ΔE (kJ/mol) |
| --- | --- | --- |
| 1 | C1-N2-C4-O5 75°; N2-C4-O5-H20 -78°; N2-C4-C6-O7 46°; C4-C6-O7-H22 -29°; C4-C6-C8-C9 177°; hydrogen bond O7-H···N2 2.08 Å | 0.00 |
| 2 | C1-N2-C4-O5 70°; N2-C4-O5-H20 85°; N2-C4-C6-O7 42°; C4-C6-O7-H22 -25°; C4-C6-C8-C9 73°; hydrogen bond O7-H···N2 2.04 Å | 3.02 |
| 3 | C1-N2-C4-O5 -56°; N2-C4-O5-H20 81°; N2-C4-C6-O7 48°; C4-C6-O7-H22 -30°; C4-C6-C8-C9 -55°; hydrogen bond O7-H···N2 2.11 Å | 3.23 |
| 4 | C1-N2-C4-O5 64°; N2-C4-O5-H20 47°; N2-C4-C6-O7 180°; C4-C6-O7-H22 46°; C4-C6-C8-C9 172°; hydrogen bond O7-H···O5 2.23 Å | 4.92 |
| 5 | C1-N2-C4-O5 70°; N2-C4-O5-H20 -63°; N2-C4-C6-O7 -78°; C4-C6-O7-H22 -47°; C4-C6-C8-C9 170°; hydrogen bond O7-H···O5 2.16 Å | 6.54 |

**CN(C)[C@@H](O)[C@H](O)CC1CCC1**

| conformer | shape | ΔE (kJ/mol) |
| --- | --- | --- |
| 1 | C1-N2-C4-O5 173°; N2-C4-O5-H20 77°; N2-C4-C6-O7 -58°; C4-C6-O7-H22 45°; C4-C6-C8-C9 -177°; hydrogen bond O5-H···O7 2.29 Å; hydrogen bond O7-H···N2 2.24 Å | 0.00 |
| 2 | C1-N2-C4-O5 50°; N2-C4-O5-H20 78°; N2-C4-C6-O7 -58°; C4-C6-O7-H22 45°; C4-C6-C8-C9 -160°; hydrogen bond O5-H···O7 2.29 Å; hydrogen bond O7-H···N2 2.22 Å | 7.84 |
| 3 | C1-N2-C4-O5 65°; N2-C4-O5-H20 161°; N2-C4-C6-O7 -176°; C4-C6-O7-H22 -77°; C4-C6-C8-C9 -174°; hydrogen bond O5-H···O7 2.15 Å | 7.96 |
| 4 | C1-N2-C4-O5 67°; N2-C4-O5-H20 172°; N2-C4-C6-O7 176°; C4-C6-O7-H22 170°; C4-C6-C8-C9 54°; hydrogen bond O5-H···O7 2.21 Å | 8.55 |
| 5 | C1-N2-C4-O5 149°; N2-C4-O5-H20 -45°; N2-C4-C6-O7 -178°; C4-C6-O7-H22 48°; C4-C6-C8-C9 -178°; hydrogen bond O7-H···O5 2.16 Å | 10.30 |

**N#C[C@@]12CCCS[C@@H]1CCOC2**

| conformer | shape | ΔE (kJ/mol) |
| --- | --- | --- |
| 1 | C2 on C3 equatorial; C12 on C3 axial; C9 on C8 equatorial; C2 on C3 axial; C4 on C3 equatorial; S7 on C8 axial | 0.00 |
| 2 | differs in other angles | 16.06 |
| 3 | differs in other angles | 25.41 |
| 4 | differs in other angles | 29.92 |